Reaction enthalpies from bond strengths, calculated (gas phase, 298.15 K, bond dissociation enthalpies in kcal/mol, from a machine-learned potential, ±0.5 kcal/mol):

O=COCB(O)O + methane (C) -> CC(=O)OCB(O)O + hydrogen ([H][H]); broken C-H in O=COCB(O)O 100.0, C-H in methane (C) 104.7; formed C-C in CC(=O)OCB(O)O 95.2, H-H in hydrogen ([H][H]) 104.1; ΔH 204.7 - 199.3 = 5.4 kcal/mol